Computed electron affinities of radicals (gas phase, 298.15 K, machine-learned potential, ±2 kJ/mol):

radical: anion | electron affinity (kJ/mol)
[C]#Cc1ccoc1: [C-]#Cc1ccoc1 | 295
[C]#Cc1cocc1Br: [C-]#Cc1cocc1Br | 317
[C]#Cc1cocc1C#N: [C-]#Cc1cocc1C#N | 341
[C]#Cc1cocc1C(C)(C)C: [C-]#Cc1cocc1C(C)(C)C | 302
[C]#Cc1cocc1C(C)=O: [C-]#Cc1cocc1C(C)=O | 334
C#Cc1cocc1C([CH2])=O: C#Cc1cocc1C([CH2-])=O | 203